Computed enthalpies of isomers (isolated molecules, 298.15 K)

**C7H6F3NO3 (±0.2 kcal/mol)**

isomer	enthalpy above the lowest of these (kcal/mol)
O=C1NC(=O)[C@@H](C(F)(F)F)[C@@H]1[C@@H]1CO1	0.0
O=C1NC(=O)[C@@H](C(F)(F)F)[C@@H]1[C@H]1CO1	0.6
O=C1NC(=O)[C@@H](C(F)(F)F)[C@H]1[C@H]1CO1	3.8
O=C1NC(=O)[C@@H](C(F)(F)F)[C@H]1[C@@H]1CO1	3.8

**C6H11NO3Si (±0.5 kcal/mol)**

isomer	enthalpy above the lowest of these (kcal/mol)
CC(=O)N[C@@H]1C(=O)OC[C@H]1[SiH3]	0.0
C=C[C@@H](OC(=O)C[SiH3])C(N)=O	12.0

**C8H12BNO2 (±0.5 kcal/mol)**

isomer	enthalpy above the lowest of these (kcal/mol)
CC(C)c1ccc(B(O)O)nc1	0.0
CC(C)c1cccnc1B(O)O	1.9
NC[C@@H](B(O)O)c1ccccc1	2.7
OB(O)CCCc1ccncc1	7.4
CN(C)c1ccc(B(O)O)cc1	12.2
C#CC/C=C\N[C@@H](C=C)B(O)O	76.9

**C12H19F3N2O3S3 (±0.3 kcal/mol)**

isomer	enthalpy above the lowest of these (kcal/mol)
OC[C@@]1(CS[C@@H]2CCCN2)SC[C@@H](/C=N/O)[C@@H](OC(F)(F)F)S1	0.0
OC[C@@]1(CS[C@@H]2CCCN2)SC[C@@H](/C=N\O)[C@H](OC(F)(F)F)S1	0.5
OC[C@@]1(CS[C@@H]2CCCN2)SC[C@H](/C=N\O)[C@@H](OC(F)(F)F)S1	2.8
OC[C@@]1(CS[C@@H]2CCCN2)SC[C@@H](/C=N\O)[C@@H](OC(F)(F)F)S1	5.7

**C11H15BrClNO3 (±0.3 kcal/mol)**

isomer	enthalpy above the lowest of these (kcal/mol)
O=C[C@@]1(Cl)CC[C@@]2(Br)CCCC[C@@H]2[C@H]1[N+](=O)[O-]	0.0
O=C[C@@]1(Cl)CC[C@]2(Br)CCCC[C@@H]2[C@@H]1[N+](=O)[O-]	3.5
O=C[C@@]1(Cl)CC[C@@]2(Br)CCCC[C@H]2[C@H]1[N+](=O)[O-]	4.1
O=C[C@@]1(Cl)CC[C@@]2(Br)CCCC[C@H]2[C@@H]1[N+](=O)[O-]	9.1

**C16H34N4OSSi (±0.3 kcal/mol)**

isomer	enthalpy above the lowest of these (kcal/mol)
C[Si](C)(C)[C@@H]1CC[C@H](CN[C@@H]2CNNC[C@@H]3C[C@@H](S)CO[C@@H]32)N1	0.0
C[Si](C)(C)[C@@H]1CC[C@@H](CN[C@@H]2CNNC[C@H]3C[C@H](S)CO[C@H]32)N1	0.1
C[Si](C)(C)[C@@H]1CC[C@@H](CN[C@H]2CNNC[C@@H]3C[C@@H](S)CO[C@@H]32)N1	3.8
C[Si](C)(C)[C@@H]1CC[C@H](CN[C@@H]2CNNC[C@@H]3C[C@H](S)CO[C@@H]32)N1	6.5